A distorted molecule: computed positions (bohr) and forces (hartree/bohr, ±0.00018); atoms in the order of the SMILES, hydrogens last

# C/C(Br)=C\c1ccc(N)cc1

Energy above the relaxed shape: 0.0939 hartree

21
positions, forces
C 5.128 1.600 1.603 0.0041 0.1235 -0.0939
C 3.905 0.507 3.561 -0.0786 -0.0667 0.0990
Br 5.760 0.430 6.819 -0.0078 0.0000 -0.0179
C 1.509 -0.497 3.642 0.0186 0.0255 -0.0377
C -0.150 -0.468 1.289 -0.0073 -0.0264 -0.0282
C -1.985 1.466 0.754 0.1056 0.0043 0.1225
C -3.284 1.574 -1.314 -0.0703 -0.0102 -0.0922
C -3.254 -0.347 -3.046 0.0588 -0.0835 -0.0031
N -4.660 -0.510 -5.260 0.0354 -0.0123 0.0074
C -1.486 -2.530 -2.540 -0.0512 -0.0172 -0.0997
C 0.035 -2.677 -0.596 0.0210 0.0667 0.1021
H 6.831 0.802 0.948 0.0237 -0.0071 0.0002
H 3.826 1.774 -0.145 0.0170 -0.0098 0.0271
H 5.391 3.884 2.052 0.0042 -0.0576 -0.0090
H 0.634 -1.244 5.287 0.0023 -0.0037 0.0154
H -1.973 3.167 2.086 -0.0039 -0.0288 -0.0166
H -4.704 2.943 -1.675 -0.0062 0.0205 0.0021
H -4.827 -2.299 -5.993 -0.0062 0.0196 0.0095
H -6.146 0.495 -4.916 -0.0453 0.0126 -0.0133
H -1.340 -4.289 -4.036 -0.0113 0.0497 0.0341
H 1.313 -4.194 -0.078 -0.0028 0.0008 -0.0078